**Computed tautomers (gas phase, 298.15 K, ±1 to 3 kJ/mol)**

tautomer A: tautomer B | ΔH (A to B) (kJ/mol) | ΔG (A to B) (kJ/mol)
O=NCCC1CCC1: ON=CCC1CCC1 | -64.5 | -63.8
O=NCCC1CO1: ON=CCC1CO1 | -63.1 | -63.0
O=NCCOc1ccccc1: ON=CCOc1ccccc1 | -61.5 | -60.3
O=NCCS: ON=CCS | -66.4 | -64.8
O=NCC[SiH3]: ON=CC[SiH3] | -69.1 | -68.0
O=NCCc1ccc(C(F)(F)F)cc1: ON=CCc1ccc(C(F)(F)F)cc1 | -64.0 | -62.9